Computed heats of reaction (isolated molecules, 298.15 K, ±0.019 to 0.05 eV):

reaction	type	reaction enthalpy (eV)	ΔG (eV)
CCOC(=O)c1cccc(C(N)=O)c1 + ClCl -> NC(=O)c1cccc(C(=O)OCCCl)c1 + Cl	chlorination of a saturated carbon	-1.163	-1.112
CCOC(=O)c1cccc(C(N)=O)c1 + O -> CCOC(=O)c1cccc(C(=O)O)c1 + N	hydrolysis of the C(=O)-N bond	0.016	0.020
CCOC(=O)c1cccc(C(N)=O)c1 + ClCl -> CCOC(=O)c1cc(Cl)cc(C(N)=O)c1 + Cl	chlorination of the aromatic ring	-1.236	-1.215
CCOC(=O)c1cccc(C(N)=O)c1 + ClCl -> CC(Cl)OC(=O)c1cccc(C(N)=O)c1 + Cl	chlorination of a saturated carbon	-1.294	-1.249
C=CC(OC#N)C1CCC1 + Cl -> CC(Cl)C(OC#N)C1CCC1	addition of hydrogen chloride to the C=C bond	-0.696	-0.202
C=CC(OC#N)C1CCC1 + [H][H] -> CCC(OC#N)C1CCC1	hydrogenation of the C=C bond	-1.390	-1.000
C=CC(OC#N)C1CCC1 + BrBr -> N#COC(C(Br)CBr)C1CCC1	addition of bromine to the C=C bond	-1.208	-0.677
C=CC(OC#N)C1CCC1 + O -> N#COC(CCO)C1CCC1	addition of water to the C=C bond	-0.468	0.029
C=C(C)C=COC[SiH3] + Cl -> CC(C=COC[SiH3])CCl	addition of hydrogen chloride to the C=C bond	-0.404	0.043
C=C(C)C=COC[SiH3] + ClCl -> C=C(C=COC[SiH3])CCl + Cl	chlorination of a saturated carbon	-1.094	-1.067
C=C(C)C=COC[SiH3] + [H][H] -> CC(C)C=COC[SiH3]	hydrogenation of the C=C bond	-1.029	-0.655
C=C(C)C=COC[SiH3] + ClCl -> C=C(C)C=COC([SiH3])Cl + Cl	chlorination of a saturated carbon	-1.301	-1.270
OCc1ccc2nc(Br)[nH]c2c1 + O[N+](=O)[O-] -> O=[N+]([O-])c1c(CO)ccc2nc(Br)[nH]c12 + O	nitration of the aromatic ring with nitric acid	-1.345	-1.232
OCc1ccc2nc(Br)[nH]c2c1 + ClCl -> OCc1cc2[nH]c(Br)nc2cc1Cl + Cl	chlorination of the aromatic ring	-1.262	-1.218
OCc1ccc2nc(Br)[nH]c2c1 + O[N+](=O)[O-] -> O=[N+]([O-])c1cc(CO)cc2[nH]c(Br)nc12 + O	nitration of the aromatic ring with nitric acid	-1.089	-1.028
OCc1ccc2nc(Br)[nH]c2c1 -> O=Cc1ccc2nc(Br)[nH]c2c1 + [H][H]	loss of hydrogen from the alcohol	0.564	0.207
O=C(O)C1CC=CCC1 + CO -> COC(=O)C1CC=CCC1 + O	esterification with methanol	-0.217	-0.166
O=C(O)C1CC=CCC1 + Cl -> O=C(O)C1CCC(Cl)CC1	addition of hydrogen chloride to the C=C bond	-0.704	-0.226
O=C(O)C1CC=CCC1 + ClCl -> O=C(O)C1(Cl)CC=CCC1 + Cl	chlorination of a saturated carbon	-1.241	-1.199
O=C(O)C1CC=CCC1 -> C1=CCCCC1 + O=C=O	loss of carbon dioxide	-0.229	-0.669
C=C(C)CNC(=O)C(N)F + O -> CC(C)(O)CNC(=O)C(N)F	addition of water to the C=C bond	-0.649	-0.106
C=C(C)CNC(=O)C(N)F + Cl -> CC(CCl)CNC(=O)C(N)F	addition of hydrogen chloride to the C=C bond	-0.587	-0.104
C=C(C)CNC(=O)C(N)F + C=CC=C -> CC1(CNC(=O)C(N)F)CC=CCC1	Diels-Alder reaction with 1,3-butadiene	-1.657	-0.960
C=C(C)CNC(=O)C(N)F + Cl -> CC(C)(Cl)CNC(=O)C(N)F	addition of hydrogen chloride to the C=C bond	-0.833	-0.334
Cc1ccc(C2C=CCCC2OC(F)(F)F)cc1 + ClCl -> Cc1ccc(C2C=CCC(Cl)C2OC(F)(F)F)cc1 + Cl	chlorination of a saturated carbon	-1.260	-1.223
Cc1ccc(C2C=CCCC2OC(F)(F)F)cc1 + O[N+](=O)[O-] -> Cc1ccc(C2C=CCCC2OC(F)(F)F)cc1[N+](=O)[O-] + O	nitration of the aromatic ring with nitric acid	-1.260	-1.148
Cc1ccc(C2C=CCCC2OC(F)(F)F)cc1 + O -> Cc1ccc(C2C(O)CCCC2OC(F)(F)F)cc1	addition of water to the C=C bond	-0.482	0.025
Cc1ccc(C2C=CCCC2OC(F)(F)F)cc1 + [H][H] -> Cc1ccc(C2CCCCC2OC(F)(F)F)cc1	hydrogenation of the C=C bond	-1.219	-0.827
CC(=O)OC(C)C=O + ClCl -> CC(C=O)OC(=O)CCl + Cl	chlorination of a saturated carbon	-0.975	-0.929
CC(=O)OC(C)C=O + OO -> CC(=O)OC(C)C(=O)O + O	oxidation of the C(=O)-H group with hydrogen peroxide	-3.825	-3.750
CC(=O)OC(C)C=O + ClCl -> CC(=O)OC(C=O)CCl + Cl	chlorination of a saturated carbon	-1.088	-1.068
CC(=O)OC(C)C=O + C -> CC + CC(C=O)OC=O	exchange of groups with methane	0.458	0.458
O=[N+]([O-])C1C=N1 + 3 [H][H] -> NC1C=N1 + 2 O	reduction of the nitro group with hydrogen	-4.672	-4.524
O=[N+]([O-])C1C=N1 + [H][H] -> O=[N+]([O-])C1CN1	hydrogenation of the C=N bond	-1.545	-1.142
O=[N+]([O-])C1C=N1 + ClCl -> O=[N+]([O-])C1(Cl)C=N1 + Cl	chlorination of a saturated carbon	-1.019	-0.992
CC1CCCc2cc(Cl)c(C=NO)c(NN)c21 + ClCl -> CC1CCCc2c(Cl)c(Cl)c(C=NO)c(NN)c21 + Cl	chlorination of the aromatic ring	-1.158	-1.126
CC1CCCc2cc(Cl)c(C=NO)c(NN)c21 + ClCl -> CC1CCC(Cl)c2cc(Cl)c(C=NO)c(NN)c21 + Cl	chlorination of a saturated carbon	-1.324	-1.286
CC1CCCc2cc(Cl)c(C=NO)c(NN)c21 + C -> C=NO + Cc1c(Cl)cc2c(c1NN)C(C)CCC2	exchange of groups with methane	0.318	0.247
CC1CCCc2cc(Cl)c(C=NO)c(NN)c21 + O[N+](=O)[O-] -> CC1CCCc2c1c(NN)c(C=NO)c(Cl)c2[N+](=O)[O-] + O	nitration of the aromatic ring with nitric acid	-1.007	-0.941
CCNC(=O)NCF + O -> CCN + O=C(O)NCF	hydrolysis of the C(=O)-N bond	0.200	0.144
CCNC(=O)NCF + C -> CC + CNC(=O)NCF	exchange of groups with methane	0.204	0.157
CCNC(=O)NCF + ClCl -> CC(Cl)NC(=O)NCF + Cl	chlorination of a saturated carbon	-1.368	-1.348
CCNC(=O)NCF + ClCl -> CCNC(=O)NC(F)Cl + Cl	chlorination of a saturated carbon	-1.267	-1.253
CSc1ccncc1C=O + OO -> CSc1ccncc1C(=O)O + O	oxidation of the C(=O)-H group with hydrogen peroxide	-3.607	-3.536
CSc1ccncc1C=O + C -> C=O + CSc1ccncc1C	exchange of groups with methane	0.509	0.439
CSc1ccncc1C=O + O[N+](=O)[O-] -> CSc1cc([N+](=O)[O-])ncc1C=O + O	nitration of the aromatic ring with nitric acid	-1.200	-1.145
CSc1ccncc1C=O + NO -> CSc1ccncc1C=NO + O	oxime formation	-0.528	-0.469